## Conformers, calculated (gas phase, atoms numbered as in the SMILES, hydrogens last, ±0.1 kcal/mol)

### CC#CCC[C@H](S)Br

conformer	shape	relative energy (kcal/mol)
1	C3-C4-C5-C6 59°; C4-C5-C6-S7 -170°; C5-C6-S7-H17 -54°	0.00
2	C3-C4-C5-C6 58°; C4-C5-C6-S7 -173°; C5-C6-S7-H17 177°	0.08
3	C3-C4-C5-C6 -52°; C4-C5-C6-S7 -60°; C5-C6-S7-H17 75°	1.04
4	C3-C4-C5-C6 59°; C4-C5-C6-S7 -176°; C5-C6-S7-H17 60°	1.12
5	C3-C4-C5-C6 178°; C4-C5-C6-S7 -173°; C5-C6-S7-H17 178°	1.14

### NCC(=O)[C@]1(NN)CCCC[C@H]1NO

conformer	shape	relative energy (kcal/mol)
1	H15-N1-C2-C3 -151°; N1-C2-C3-O4 20°; C2-C3-C5-N6 -164°; C3-C5-N6-N7 49°; C5-N6-N7-H20 148°; C3 on C5 equatorial; N6 on C5 axial; N13 on C12 equatorial	0.00
2	H15-N1-C2-C3 -70°; N1-C2-C3-O4 -32°; C2-C3-C5-N6 178°; C3-C5-N6-N7 54°; C5-N6-N7-H20 -45°; C3 on C5 equatorial; N6 on C5 axial; N13 on C12 equatorial; hydrogen bond N7-H···O4 2.13 Å	2.22
3	H15-N1-C2-C3 -44°; N1-C2-C3-O4 25°; C2-C3-C5-N6 -11°; C3-C5-N6-N7 -72°; C5-N6-N7-H20 -29°; C3 on C5 equatorial; N6 on C5 axial; N13 on C12 equatorial	3.09
4	H15-N1-C2-C3 -35°; N1-C2-C3-O4 22°; C2-C3-C5-N6 -170°; C3-C5-N6-N7 63°; C5-N6-N7-H20 161°	4.38